# Geometry of C=C/C=C(/NC(C)=O)C(=O)[S@](C)=O, C8H11NO3S, calculated (isolated molecules, Å, at the energy minimum)

Rotational constants (GHz): 0.999, 0.551, 0.427

24
C8H11NO3S
C -1.592 -0.930 0.723
S 1.660 -1.359 0.491
H 0.343 -3.143 -0.352
C 0.754 -0.298 -0.752
H 1.746 -2.763 -1.410
H -1.192 0.882 1.590
H -3.086 -2.114 1.647
H 1.720 1.944 -1.858
C 1.089 3.934 -1.623
N -1.090 0.340 0.750
H -2.881 -0.516 2.405
H -1.657 -1.777 2.641
H 1.841 4.344 -2.279
O -1.386 -1.655 -0.235
C 0.011 2.054 -0.513
C 1.402 -2.901 -0.389
O 0.948 -1.434 1.792
C -2.369 -1.352 1.933
O 1.142 -0.358 -1.888
H 0.387 4.623 -1.172
C -0.147 0.751 -0.202
H 2.004 -3.647 0.123
H -0.666 2.758 -0.040
C 1.021 2.617 -1.383